A relaxed molecule: computed positions (pm); atoms in the order of the SMILES, hydrogens last

atom x y z
N1 171.0 -408.8 213.7
C2 118.2 -306.6 135.1
C3 104.1 -177.3 186.6
C4 57.3 -74.2 107.2
C5 22.7 -95.5 -26.9
C6 -27.7 9.5 -114.7
C7 -54.5 137.2 -81.6
C8 -103.4 232.7 -178.8
C9 -135.7 361.3 -157.1
C10 -129.6 431.9 -26.3
F11 -49.9 545.7 -38.2
C12 37.9 -225.1 -77.3
C13 84.7 -329.1 1.6
H14 145.0 -501.6 184.8
H15 158.5 -396.0 312.8
H16 130.8 -157.9 289.8
H17 47.9 24.4 150.5
H18 -45.2 -20.6 -217.5
H19 -39.3 170.5 20.3
H20 -114.7 194.5 -279.8
H21 -170.5 421.3 -240.3
H22 -228.4 466.1 4.6
H23 -87.1 370.5 52.6
H24 12.2 -244.6 -180.6
H25 95.6 -428.2 -40.4

SMILES: Nc1ccc(/C=C/C=C\CF)cc1